## Bond strengths, computed (isolated molecules, 298.15 K, some bonds left out, ±1.9 kJ/mol)

### COOCCC(C)C

| bond | radicals formed | bond dissociation enthalpy (kJ/mol) |
| --- | --- | --- |
| O-O | C[O] + CC(C)CC[O] | 160 |
| C-O | [CH3] + CC(C)CCO[O] | 277 |
| C-O | CO[O] + [CH2]CC(C)C | 288 |
| C-C | C[CH]CCOOC + [CH3] | 367 |
| C-C | [CH2]COOC + C[CH]C | 370 |
| C-H | COOCC[C](C)C + [H] | 404 |
| C-H | COOC[CH]C(C)C + [H] | 417 |
| C-H | [CH2]C(C)CCOOC + [H] | 426 |

### COC(C)O

| bond | radicals formed | bond dissociation enthalpy (kJ/mol) |
| --- | --- | --- |
| C-O | [CH3] + CC([O])O | 351 |
| C-C | CO[CH]O + [CH3] | 376 |
| C-O | C[O] + C[CH]O | 380 |
| C-H | CO[C](C)O + [H] | 403 |
| C-H | [CH2]OC(C)O + [H] | 406 |
| C-O | C[CH]OC + [OH] | 415 |
| C-H | [CH2]C(O)OC + [H] | 432 |
| O-H | COC(C)[O] + [H] | 444 |

### CCc1cocc1Cl

| bond | radicals formed | bond dissociation enthalpy (kJ/mol) |
| --- | --- | --- |
| C-C | [CH3] + [CH2]c1cocc1Cl | 330 |
| C-H | C[CH]c1cocc1Cl + [H] | 371 |
| C-Cl | CCc1[c]coc1 + [Cl] | 424 |
| C-H | [CH2]Cc1cocc1Cl + [H] | 428 |
| C-C | [CH2]C + Clc1[c]coc1 | 468 |
| C-H | CCc1[c]occ1Cl + [H] | 501 |
| C-H | CCc1co[c]c1Cl + [H] | 507 |

### NCc1ccc(N)o1

| bond | radicals formed | bond dissociation enthalpy (kJ/mol) |
| --- | --- | --- |
| C-N | [NH2] + [CH2]c1ccc(N)o1 | 286 |
| N-H | [NH]c1ccc(CN)o1 + [H] | 325 |
| C-H | N[CH]c1ccc(N)o1 + [H] | 332 |
| N-H | [NH]Cc1ccc(N)o1 + [H] | 424 |
| C-C | [CH2]N + Nc1cc[c]o1 | 441 |
| C-N | NCc1cc[c]o1 + [NH2] | 463 |
| C-H | NCc1[c]cc(N)o1 + [H] | 500 |
| C-H | NCc1c[c]c(N)o1 + [H] | 503 |

### Cc1nc(N)co1

| bond | radicals formed | bond dissociation enthalpy (kJ/mol) |
| --- | --- | --- |
| N-H | Cc1nc([NH])co1 + [H] | 362 |
| C-H | [CH2]c1nc(N)co1 + [H] | 370 |
| C-N | Cc1n[c]co1 + [NH2] | 460 |
| C-C | [CH3] + Nc1co[c]n1 | 475 |
| C-H | Cc1nc(N)[c]o1 + [H] | 485 |

### COCC(C)C(C)(C)C

| bond | radicals formed | bond dissociation enthalpy (kJ/mol) |
| --- | --- | --- |
| C-C | C[CH]COC + C[C](C)C | 348 |
| C-C | [CH2]OC + C[CH]C(C)(C)C | 349 |
| C-O | [CH3] + CC(C[O])C(C)(C)C | 349 |
| C-C | COCC(C)[C](C)C + [CH3] | 355 |
| C-O | C[O] + [CH2]C(C)C(C)(C)C | 356 |
| C-C | COC[CH]C(C)(C)C + [CH3] | 365 |
| C-H | CO[CH]C(C)C(C)(C)C + [H] | 396 |
| C-H | [CH2]OCC(C)C(C)(C)C + [H] | 402 |
| C-H | COC[C](C)C(C)(C)C + [H] | 405 |
| C-H | [CH2]C(C)(C)C(C)COC + [H] | 424 |
| C-H | [CH2]C(COC)C(C)(C)C + [H] | 424 |

### CN(C)c1ccnnn1

| bond | radicals formed | bond dissociation enthalpy (kJ/mol) |
| --- | --- | --- |
| C-N | [CH3] + C[N]c1ccnnn1 | 333 |
| C-H | [CH2]N(C)c1ccnnn1 + [H] | 384 |
| C-N | C[N]C + [c]1ccnnn1 | 416 |
| C-H | CN(C)c1c[c]nnn1 + [H] | 451 |
| C-H | CN(C)c1[c]cnnn1 + [H] | 455 |

### c1ncc2c(n1)CCO2

| bond | radicals formed | bond dissociation enthalpy (kJ/mol) |
| --- | --- | --- |
| C-H | [CH]1COc2cncnc21 + [H] | 362 |
| C-H | [CH]1Cc2ncncc2O1 + [H] | 398 |
| C-H | [c]1ncnc2c1OCC2 + [H] | 450 |
| C-H | [c]1ncc2c(n1)CCO2 + [H] | 460 |